# Calculated dissociation curves of ClC/N=C/Br and acetic acid, CC(=O)O, Cl···H (isolated molecules, molecules kept rigid in the shapes that they have in contact, zero with the same shapes far apart, machine-learned potential, ±0.1 kcal/mol)

distance (Å): energy (kcal/mol)
1.93: -3.9
2.13: -7.7
2.33: -8.5
2.53: -8.1
2.73: -7.1
3.03: -5.6
3.33: -4.3
3.83: -2.7
4.33: -1.8
5.33: -0.8
6.33: -0.4
8.33: -0.2